# Calculated tautomers (isolated molecules, 298.15 K, ±2 kJ/mol)

| tautomer A | tautomer B | ΔH (A to B) (kJ/mol) | ΔG (A to B) (kJ/mol) | B at equilibrium (%) |
| --- | --- | --- | --- | --- |
| Cn1nc(C(=O)O)c(N)c1C(=O)O | CN1N=C(C(=O)O)C(=N)C1C(=O)O | 114 | 115 | <1 |